# Computed reaction energies (gas phase, 298.15 K, machine-learned potential, ±0.03 eV)

reaction: type, heat of reaction (eV), ΔG (eV)
SC1CCN(Cc2ccccc2)CC1 + chlorine (ClCl) -> SC1(Cl)CCN(Cc2ccccc2)CC1 + hydrogen chloride (Cl): chlorination of a saturated carbon, -1.323, -1.272
SC1CCN(Cc2ccccc2)CC1 + methane (C) -> CN1CCC(S)CC1 + toluene (Cc1ccccc1): exchange of groups with methane, 0.168, 0.038
SC1CCN(Cc2ccccc2)CC1 + chlorine (ClCl) -> SC1CCN(C(Cl)c2ccccc2)CC1 + hydrogen chloride (Cl): chlorination of a saturated carbon, -1.411, -1.372
SC1CCN(Cc2ccccc2)CC1 + nitric acid (O[N+](=O)[O-]) -> O=[N+]([O-])c1cccc(CN2CCC(S)CC2)c1 + water (O): nitration of the aromatic ring with nitric acid, -1.296, -1.217
SC1CCN(Cl)CC1 + chlorine (ClCl) -> SC1(Cl)CCN(Cl)CC1 + hydrogen chloride (Cl): chlorination of a saturated carbon, -1.284, -1.242
SC1CCN(Cl)CC1 + chlorine (ClCl) -> SC1CCN(Cl)C(Cl)C1 + hydrogen chloride (Cl): chlorination of a saturated carbon, -1.410, -1.379
SC1CCNCC1 + chlorine (ClCl) -> SC1CCNCC1Cl + hydrogen chloride (Cl): chlorination of a saturated carbon, -1.357, -1.328
SC1CCNCC1 + chlorine (ClCl) -> SC1CCNC(Cl)C1 + hydrogen chloride (Cl): chlorination of a saturated carbon, -1.361, -1.344
SN1CCC(C2CC2)CC1 + hydrogen ([H][H]) -> CCCC1CCN(S)CC1: opening of the three-membered ring with hydrogen, -1.610, -1.284
SN1CCC(C2CC2)CC1 + chlorine (ClCl) -> SN1CCC(C2CC2Cl)CC1 + hydrogen chloride (Cl): chlorination of a saturated carbon, -1.239, -1.219
SN1CCC(C2CC2)CC1 + hydrogen ([H][H]) -> CC(C)C1CCN(S)CC1: opening of the three-membered ring with hydrogen, -1.634, -1.295
SN1CCC(C2CC2)CC1 + chlorine (ClCl) -> SN1CCC(C2CC2)CC1Cl + hydrogen chloride (Cl): chlorination of a saturated carbon, -1.619, -1.594
SN1CCC(Cc2ccccc2)CC1 + methane (C) -> CC1CCN(S)CC1 + toluene (Cc1ccccc1): exchange of groups with methane, 0.348, 0.204
SN1CCC(Cc2ccccc2)CC1 + chlorine (ClCl) -> SN1CCC(C(Cl)c2ccccc2)CC1 + hydrogen chloride (Cl): chlorination of a saturated carbon, -1.179, -1.164
SN1CCC(Cc2ccccc2)CC1 + chlorine (ClCl) -> SN1CCC(Cc2ccccc2Cl)CC1 + hydrogen chloride (Cl): chlorination of the aromatic ring, -1.309, -1.269
SN1CCC(Cc2ccccc2)CC1 + chlorine (ClCl) -> SN1CCC(Cc2ccc(Cl)cc2)CC1 + hydrogen chloride (Cl): chlorination of the aromatic ring, -1.276, -1.245
c1ccc(C2CCN(C3CC3)CC2)cc1 + chlorine (ClCl) -> ClC1CC(c2ccccc2)CCN1C1CC1 + hydrogen chloride (Cl): chlorination of a saturated carbon, -1.586, -1.559
c1ccc(C2CCN(C3CC3)CC2)cc1 + nitric acid (O[N+](=O)[O-]) -> O=[N+]([O-])c1ccccc1C1CCN(C2CC2)CC1 + water (O): nitration of the aromatic ring with nitric acid, -1.210, -1.136
c1ccc(C2CCN(C3CC3)CC2)cc1 + nitric acid (O[N+](=O)[O-]) -> O=[N+]([O-])c1cccc(C2CCN(C3CC3)CC2)c1 + water (O): nitration of the aromatic ring with nitric acid, -1.349, -1.275
c1ccc(C2CCN(C3CC3)CC2)cc1 + hydrogen ([H][H]) -> CC(C)N1CCC(c2ccccc2)CC1: opening of the three-membered ring with hydrogen, -1.515, -1.176